Heats of reaction (calculated, isolated molecules, 298.15 K, ±0.7 kcal/mol)

| reaction | ΔH (kcal/mol) | Gibbs energy of reaction (kcal/mol) | log10 K |
| --- | --- | --- | --- |
| COc1cnsc1N + O[N+](=O)[O-] = COc1c([N+](=O)[O-])nsc1N + O | -25.1 | -23.5 | 17.2 |